Bond strengths of O=CC(O)(O)CCC(=O)O, calculated (gas phase, 298.15 K, ±2 kJ/mol)

bond	radicals formed	bond dissociation enthalpy (kJ/mol)
O-H	[O]C(=O)CCC(O)(O)C=O + hydrogen atom ([H])	466.9
C-O	O=[C]CCC(O)(O)C=O + hydroxyl radical ([OH])	464.7
O-H	[O]C(O)(C=O)CCC(=O)O + hydrogen atom ([H])	436.7
C-H	O=CC(O)(O)[CH]CC(=O)O + hydrogen atom ([H])	416.6
C-H	O=CC(O)(O)C[CH]C(=O)O + hydrogen atom ([H])	396.8
C-C	[CH2]CC(O)(O)C=O + O=[C]O	395.1
C-H	O=[C]C(O)(O)CCC(=O)O + hydrogen atom ([H])	380.6
C-C	[CH2]C(O)(O)C=O + [CH2]C(=O)O	375.0
C-O	O=C[C](O)CCC(=O)O + hydroxyl radical ([OH])	341.3
C-C	formyl radical ([CH]=O) + O=C(O)CC[C](O)O	329.0
C-C	O=C[C](O)O + [CH2]CC(=O)O	297.6